# Reaction energies (computed, isolated molecules, 298.15 K, machine-learned potential, ±0.04 eV)

reaction: ΔH (eV); Gibbs energy of reaction (eV); log10 K
Cc1ccc(-c2ccc(S(C)=O)[nH]2)cc1 + chlorine (ClCl) ⇌ CS(=O)c1ccc(-c2ccc(CCl)cc2)[nH]1 + hydrogen chloride (Cl): -1.179; -1.127; 19.1